One bond to hydrogen stretched or pressed, calculated positions (nm) and forces (kJ/mol/nm, ±9). Atoms in the order of the SMILES, hydrogens last

molecule                                   bond    relaxed length (nm)  length (nm)  force on H, away from its neighbour (kJ/mol/nm)  energy above the relaxed shape (kJ/mol)
CC(=O)C[C@@H]1CC[C@@H](N)CC1               C4–H16  0.1095               0.1314       -3661                                            49.1
C=C[C@H](CO)OC(=O)Cc1ccc([N+](=O)[O-])cc1  C1–H20  0.1080               0.0994       3769                                             15.0
COCc1cccc(N[N+](=O)[O-])c1                 N9–H22  0.1009               0.1111       -3179                                            17.8
O=C(O)CC1C=CCC=C1                          C8–H18  0.1094               0.1204       -2426                                            14.8

## CC(=O)C[C@@H]1CC[C@@H](N)CC1

atom  x (nm)   y (nm)   z (nm)   Fx (kJ/mol/nm)  Fy (kJ/mol/nm)  Fz (kJ/mol/nm)
C1    -0.3550  -0.0817  0.1876   -11             3               -2
C2    -0.2050  -0.0947  0.1787   -205            69              -197
O3    -0.1472  -0.1931  0.2194   69              23              2
C4    -0.1314  0.0232   0.1185   -1470           904             -2456
C5    0.0143   -0.0034  0.0842   -137            76              -250
C6    0.0847   0.1259   0.0387   -3              20              0
C7    0.0759   0.1418   -0.1125  12              9               -7
C8    0.1582   0.0329   -0.1824  20              4               19
N9    0.2966   0.0790   -0.1956  6               -15             -1
C10   0.1572   -0.0968  -0.1008  -2              -7              -17
C11   0.0268   -0.1122  -0.0239  13              -12             -14
H12   -0.3821  0.0124   0.2354   1               8               -8
H13   -0.3972  -0.0799  0.0870   15              -6              23
H14   -0.3964  -0.1652  0.2431   1               -12             17
H15   -0.1394  0.1046   0.1915   -98             67              -168
H16   -0.1977  0.0641   0.0127   1828            -1124           2966
H17   0.0633   -0.0401  0.1745   -45             -1              43
H18   0.0412   0.2121   0.0897   2               -4              -2
H19   0.1902   0.1229   0.0663   3               0               4
H20   -0.0283  0.1355   -0.1447  2               -2              9
H21   0.1126   0.2398   -0.1436  -4              -16             6
H22   0.1123   0.0124   -0.2799  -8              -5              -7
H23   0.3556   0.0040   -0.2295  -15             12              0
H24   0.3025   0.1538   -0.2636  3               1               -1
H25   0.2406   -0.0934  -0.0301  10              1               4
H26   0.1744   -0.1823  -0.1664  1               4               8
H27   0.0194   -0.2105  0.0222   0               -11             -2
H28   -0.0570  -0.1042  -0.0942  10              15              30

## C=C[C@H](CO)OC(=O)Cc1ccc([N+](=O)[O-])cc1

atom  x (nm)   y (nm)   z (nm)   Fx (kJ/mol/nm)  Fy (kJ/mol/nm)  Fz (kJ/mol/nm)
C1    0.0077   -0.2102  0.4321   1966            2535            -1655
C2    -0.0318  -0.1582  0.3162   66              75              -43
C3    0.0441   -0.0500  0.2470   -54             -10             -22
C4    -0.0389  0.0754   0.2230   14              -5              -6
O5    -0.1539  0.0489   0.1451   -21             6               20
O6    0.0815   -0.1019  0.1164   11              13              5
C7    0.1871   -0.0436  0.0573   -30             -36             -12
O8    0.2596   0.0366   0.1099   26              31              21
C9    0.1964   -0.0874  -0.0871  7               -19             -21
C10   0.0874   -0.0171  -0.1640  -3              -1              1
C11   -0.0355  -0.0794  -0.1864  15              -22             21
C12   -0.1383  -0.0124  -0.2512  -41             -21             -13
C13   -0.1162  0.1180   -0.2927  23              30              -6
N14   -0.2243  0.1896   -0.3616  -36             -11             1
O15   -0.2034  0.3053   -0.3948  14              0               -1
O16   -0.3285  0.1289   -0.3816  19              7               5
C17   0.0044   0.1830   -0.2717  -35             28              -23
C18   0.1061   0.1143   -0.2070  57              -3              20
H19   0.0991   -0.1779  0.4799   21              45              -43
H20   -0.0459  -0.2800  0.4783   -2032           -2649           1750
H21   -0.1236  -0.1904  0.2688   3               -2              4
H22   0.1346   -0.0244  0.3016   18              1               11
H23   0.0241   0.1514   0.1762   0               8               2
H24   -0.0739  0.1136   0.3187   2               -4              -3
H25   -0.1246  0.0212   0.0579   9               -4              -13
H26   0.1835   -0.1953  -0.0931  0               12              1
H27   0.2947   -0.0599  -0.1244  -1              5               4
H28   -0.0507  -0.1810  -0.1525  -3              13              -6
H29   -0.2339  -0.0589  -0.2698  16              4               3
H30   0.0168   0.2847   -0.3054  3               -18             1
H31   0.2009   0.1633   -0.1889  -29             -9              -3

## COCc1cccc(N[N+](=O)[O-])c1

atom  x (nm)   y (nm)   z (nm)   Fx (kJ/mol/nm)  Fy (kJ/mol/nm)  Fz (kJ/mol/nm)
C1    0.1667   -0.1626  -0.2036  -11             -24             9
O2    0.2384   -0.1233  -0.0883  2               34              -5
C3    0.2312   0.0158   -0.0667  1               -22             3
C4    0.0951   0.0613   -0.0196  13              -2              -2
C5    0.0398   0.1811   -0.0633  -17             -14             6
C6    -0.0845  0.2227   -0.0160  12              -13             -6
C7    -0.1548  0.1455   0.0752   6               5               -2
C8    -0.1002  0.0244   0.1170   66              -79             -4
N9    -0.1657  -0.0552  0.2147   1642            -2128           1353
N10   -0.2909  -0.1099  0.1862   101             -136            60
O11   -0.3619  -0.0516  0.1072   -10             45              -18
O12   -0.3184  -0.2106  0.2492   -35             -1              -5
C13   0.0237   -0.0176  0.0703   8               59              -35
H14   0.2080   -0.1149  -0.2929  6               13              -16
H15   0.1772   -0.2703  -0.2125  1               -3              -1
H16   0.0607   -0.1372  -0.1958  1               -1              6
H17   0.2586   0.0704   -0.1577  -6              0               7
H18   0.3059   0.0378   0.0095   3               0               3
H19   0.0936   0.2420   -0.1347  4               4               -6
H20   -0.1267  0.3160   -0.0503  -4              10              0
H21   -0.2506  0.1773   0.1128   -17             6               11
H22   -0.1050  -0.1358  0.2611   -1760           2264            -1374
H23   0.0653   -0.1124  0.1020   -3              -19             14

## O=C(O)CC1C=CCC=C1

atom  x (nm)   y (nm)   z (nm)   Fx (kJ/mol/nm)  Fy (kJ/mol/nm)  Fz (kJ/mol/nm)
O1    0.0904   0.2027   -0.2175  -1              -4              9
C2    0.1602   0.1686   -0.1256  34              13              -21
O3    0.2945   0.1831   -0.1276  -20             1               -5
C4    0.1132   0.1086   0.0039   -1              -11             14
C5    -0.0328  0.0627   -0.0005  -35             0               -3
C6    -0.0501  -0.0530  -0.0946  9               41              1
C7    -0.0948  -0.1729  -0.0574  -103            -60             41
C8    -0.1359  -0.2066  0.0825   -1994           -692            -9
C9    -0.1244  -0.0899  0.1756   -93             -74             -4
C10   -0.0795  0.0298   0.1383   7               -16             -39
H11   0.3159   0.2245   -0.2121  -4              -5              9
H12   0.1269   0.1852   0.0807   1               -1              -3
H13   0.1791   0.0260   0.0304   -1              7               -1
H14   -0.0911  0.1473   -0.0386  8               -3              0
H15   -0.0238  -0.0351  -0.1981  9               -4              -1
H16   -0.1035  -0.2513  -0.1316  5               -6              0
H17   -0.0755  -0.2900  0.1200   -124            -18             -4
H18   -0.2491  -0.2476  0.0827   2285            815             3
H19   -0.1556  -0.1053  0.2782   10              1               -11
H20   -0.0745  0.1098   0.2113   7               16              24